Geometry, calculated (gas phase, Å, at the energy minimum):

**COc1coc(Cl)n1, C4H4ClNO2**

Rotational constants (GHz): 4.367, 1.059, 0.857

12
COc1coc(Cl)n1
H 2.677 0.887 -1.249
C -0.779 0.578 1.470
O -1.894 -0.238 1.403
H 1.937 -0.726 -1.072
H -0.710 1.256 2.295
N -0.617 -0.711 -0.360
O 1.160 0.831 0.065
C 1.746 0.342 -1.142
H 1.094 0.534 -1.992
C -1.703 -0.954 0.295
Cl -2.897 -2.080 -0.105
C -0.013 0.280 0.393

**C[C@@H]([C@@H]1CCC[C@]2(C(C)(C)C)N[C@@H](NO)C[C@H]12)[C@@H]1CCCN1, C18H35N3O**

Rotational constants (GHz): 0.340, 0.264, 0.216

57
C[C@@H]([C@@H]1CCC[C@]2(C(C)(C)C)N[C@@H](NO)C[C@H]12)[C@@H]1CCCN1
C -2.783 -0.240 -0.287
C -1.862 0.938 -0.016
C 0.309 -2.550 -0.064
H -0.668 1.589 3.555
C 0.929 1.570 2.279
C 0.537 2.145 -1.619
C 1.948 0.424 2.342
C -0.623 0.191 -2.727
H 1.268 2.348 2.973
H -0.301 -0.293 0.675
H -2.551 -1.241 -2.063
H -3.474 -0.324 1.614
H -0.367 2.762 -1.589
H 1.818 3.939 -0.062
H -0.606 -0.509 4.270
C 0.665 1.350 -0.317
C -0.350 -2.939 -2.411
H -0.684 -2.610 0.382
H 0.321 -3.797 -2.475
H -0.392 -1.100 2.630
H -1.569 0.734 -2.800
O -3.992 -1.963 0.736
C -0.055 -0.346 3.345
H -2.056 1.730 -0.740
H -1.317 -3.289 -2.056
C 0.783 2.275 0.913
H 2.116 3.817 1.661
H 0.357 1.807 -3.737
H 1.377 2.830 -1.729
H 0.715 -3.559 -0.153
N -0.333 0.998 2.810
H 2.967 0.789 2.460
H 2.250 -2.564 -1.832
H 1.715 -1.332 -2.963
H -3.452 -2.737 0.565
C 0.500 1.220 -2.828
H 1.470 0.734 -2.925
H -0.470 -2.545 -3.421
H -0.595 -0.482 -3.586
H 1.751 0.060 4.463
H 2.889 2.684 0.554
C 0.246 -1.901 -1.449
H -0.131 2.875 0.976
H 1.849 -1.430 3.516
N -2.058 -1.115 -1.192
H 1.611 0.802 -0.384
C 1.460 -0.413 3.522
C 1.680 -1.638 -1.918
C 1.967 3.234 0.752
C -0.471 0.324 -0.203
H 1.912 -0.174 1.431
N -2.997 -0.952 0.975
H 0.961 -1.999 0.615
H -1.979 1.339 0.988
H 2.189 -0.884 -1.319
H -3.748 0.042 -0.720
C -0.674 -0.628 -1.417

**ClC/C=C\OCc1ccc(Cl)cc1, C10H10Cl2O**

Rotational constants (GHz): 0.972, 0.300, 0.241

23
ClC/C=C\OCc1ccc(Cl)cc1
H -1.579 2.950 -2.710
C 1.817 -0.443 0.863
Cl -3.029 0.745 -3.745
H -0.178 3.167 -0.680
H 0.903 -2.215 2.572
C -0.671 2.227 -0.894
H -0.295 1.667 2.045
C 1.454 -2.709 1.781
C -1.454 2.115 -2.036
H 2.304 0.260 0.196
C 0.317 1.305 1.221
H 1.119 2.029 1.050
C 2.144 -1.735 0.901
H 2.136 -3.440 2.202
O 0.863 0.077 1.680
C -1.134 -0.062 -0.328
H -2.389 -1.129 -1.712
H -0.999 -0.915 0.323
C -1.912 -0.191 -1.472
Cl 0.238 -3.668 0.848
C -0.509 1.147 -0.030
H 2.922 -2.084 0.238
C -2.067 0.902 -2.314